## Calculated proton affinities (isolated molecules, 298.15 K, machine-learned potential, ±2 kJ/mol)

### CC(=O)Oc1ccc(O)cn1

| ion formed | atom | proton affinity (kJ/mol) |
| --- | --- | --- |
| CC(=O)Oc1ccc(O)c[nH+]1 | N | 939 |
| CC(=O)Oc1ccc([OH2+])cn1 | O | 719 |

### CC(=O)Oc1ccc(O)nc1

| ion formed | atom | proton affinity (kJ/mol) |
| --- | --- | --- |
| CC(=O)Oc1ccc(O)[nH+]c1 | N | 915 |
| CC(=[OH+])Oc1ccc(O)nc1 | O | 818 |
| CC(=O)Oc1ccc([OH2+])nc1 | O | 741 |

### CC(=O)Oc1ccc(S(C)(=O)=O)cn1

| ion formed | atom | proton affinity (kJ/mol) |
| --- | --- | --- |
| CC(=O)Oc1ccc(S(C)(=O)=O)c[nH+]1 | N | 910 |
| CC(=O)Oc1ccc(S(C)(=O)=[OH+])cn1 | O | 812 |

### CC(=O)Oc1ccc(S)nc1

| ion formed | atom | proton affinity (kJ/mol) |
| --- | --- | --- |
| CC(=O)Oc1ccc(S)[nH+]c1 | N | 923 |
| CC(=[OH+])Oc1ccc(S)nc1 | O | 814 |
| CC(=O)Oc1ccc([SH2+])nc1 | S | 789 |

### CC(=O)c1ccc(Br)cn1

| ion formed | atom | proton affinity (kJ/mol) |
| --- | --- | --- |
| CC(=O)c1ccc(Br)c[nH+]1 | N | 910 |
| CC(=[OH+])c1ccc(Br)cn1 | O | 864 |

### CC(=O)c1ccc(C#N)cn1

| ion formed | atom | proton affinity (kJ/mol) |
| --- | --- | --- |
| CC(=O)c1ccc(C#N)c[nH+]1 | N | 878 |
| CC(=[OH+])c1ccc(C#N)cn1 | O | 833 |
| CC(=O)c1ccc(C#[NH+])cn1 | N | 780 |

### CC(=O)c1ccc(C(=O)O)cn1

| ion formed | atom | proton affinity (kJ/mol) |
| --- | --- | --- |
| CC(=O)c1ccc(C(=O)O)c[nH+]1 | N | 914 |
| CC(=[OH+])c1ccc(C(=O)O)cn1 | O | 858 |
| CC(=O)c1ccc(C(O)=[OH+])cn1 | O | 788 |

### CC(=O)c1ccc(C(C)(C)C)cn1

| ion formed | atom | proton affinity (kJ/mol) |
| --- | --- | --- |
| CC(=O)c1ccc(C(C)(C)C)c[nH+]1 | N | 953 |
| CC(=[OH+])c1ccc(C(C)(C)C)cn1 | O | 895 |

### CC(=O)c1ccc(C(C)=O)nc1

| ion formed | atom | proton affinity (kJ/mol) |
| --- | --- | --- |
| CC(=O)c1ccc(C(C)=O)[nH+]c1 | N | 920 |
| CC(=O)c1ccc(C(C)=[OH+])nc1 | O | 862 |
| CC(=O)c1ccc(C(C)=[OH+])cn1 | O | 823 |

### CC(=O)c1ccc(C(C)C)cn1

| ion formed | atom | proton affinity (kJ/mol) |
| --- | --- | --- |
| CC(=O)c1ccc(C(C)C)c[nH+]1 | N | 948 |
| CC(=[OH+])c1ccc(C(C)C)cn1 | O | 892 |

### CC(=O)c1ccc(C(C)C)nc1

| ion formed | atom | proton affinity (kJ/mol) |
| --- | --- | --- |
| CC(=O)c1ccc(C(C)C)[nH+]c1 | N | 941 |
| CC(=[OH+])c1ccc(C(C)C)nc1 | O | 854 |

### CC(=O)c1ccc(C(N)=O)cn1

| ion formed | atom | proton affinity (kJ/mol) |
| --- | --- | --- |
| CC(=O)c1ccc(C(N)=O)c[nH+]1 | N | 921 |
| CC(=[OH+])c1ccc(C(N)=O)cn1 | O | 864 |
| CC(=O)c1ccc(C(N)=[OH+])cn1 | O | 856 |